Computed reaction energies (gas phase, 298.15 K, from a machine-learned potential, ±0.8 kcal/mol):

{"reaction": "CC(=O)CCC(CC1CC1)C(F)(F)F + [H][H] → CCCCC(CCC(C)=O)C(F)(F)F", "reaction_enthalpy_kcal_per_mol": -35.9}